**Bird cut from potassium bromide, K20Br20, computed**

Root-mean-square spreads of the atoms along three axes (Å): as cut 6.7 × 4.1 × 1.7, relaxed 4.3 × 3.0 × 2.1

Energy released: 11.3 eV, ±2%

**Chain link cut from lithium fluoride, Li20F20**

Root-mean-square spreads of the atoms along three axes (Å): as cut 4.8 × 4.5 × 0.0, relaxed 3.2 × 2.6 × 1.0

Energy released: 29.1 eV, ±2%

**Skateboard cut from silver chloride, Ag24Cl24**

Root-mean-square spreads of the atoms along three axes (Å): as cut 4.6 × 4.0 × 1.9, relaxed 4.2 × 2.4 × 2.1

Energy released: 18.7 eV, ±2%

As cut (Å):
Cl -5.38 -8.10 -0.02
Cl -5.40 -5.37 -2.70
Ag -5.40 -5.40 -0.02
Cl -5.40 -2.73 0.02
Ag -5.41 -2.71 2.69
Ag -5.38 0.03 -0.01
Cl -5.41 -0.03 2.68
Ag -5.41 2.71 -2.73
Cl -5.40 2.70 0.02
Ag -5.39 2.72 2.68
Cl -5.41 5.41 -2.70
Ag -5.42 5.43 0.00
Ag -5.46 8.11 -2.69
Cl -5.41 8.13 0.01
Ag -2.73 -2.71 -0.02
Cl -2.69 -2.68 2.71
Cl -2.72 0.05 0.00
Ag -2.68 0.02 2.71
Ag -2.73 2.70 -0.01
Cl -2.71 2.71 2.69
Cl 0.01 -2.70 0.00
Ag -0.02 -2.74 2.68
Ag 0.01 0.01 0.01
Cl -0.04 0.02 2.70
Cl -0.03 2.74 0.04
Ag 0.03 2.73 2.69
Cl 2.75 -8.09 -2.70
Ag 2.68 -8.11 -0.02
Ag 2.69 -5.40 -2.68
Cl 2.70 -5.40 0.01
Cl 2.71 -2.67 -2.72
Ag 2.68 -2.70 0.04
Cl 2.75 -2.73 2.68
Cl 2.71 0.02 -0.02
Ag 2.69 0.00 2.69
Cl 2.75 2.66 -2.71
Ag 2.69 2.70 0.02
Cl 2.69 2.71 2.70
Ag 2.69 5.39 -2.69
Cl 2.68 5.39 0.03
Cl 2.70 8.09 -2.70
Ag 2.70 8.10 -0.00
Cl 5.39 -5.41 -2.73
Ag 5.40 -5.39 -0.01
Ag 5.39 -2.72 -2.70
Cl 5.43 5.41 -2.69
Ag 5.39 5.40 0.02
Ag 5.39 8.09 -2.69

Relaxed (Å):
Cl -3.42 -6.12 0.51
Cl -3.61 -3.53 -2.70
Ag -2.04 -5.08 -1.53
Cl -4.50 -1.81 0.92
Ag -3.15 -3.87 1.55
Ag -3.62 0.55 1.20
Cl -4.24 0.83 3.85
Ag -2.36 2.38 -2.08
Cl -3.90 2.62 -0.13
Ag -2.54 2.48 3.41
Cl -1.54 3.71 -4.06
Ag -2.32 4.38 0.86
Ag -2.05 5.32 -2.34
Cl -2.24 6.64 -0.37
Ag -2.85 -1.61 -0.90
Cl -2.03 -3.43 3.80
Cl -1.58 -0.10 -2.49
Ag -2.93 -1.20 3.70
Ag -0.62 0.56 -0.19
Cl -1.36 4.55 3.24
Cl -0.54 -2.93 -0.16
Ag 0.10 -3.45 2.40
Ag 0.94 -1.46 -2.24
Cl -0.97 0.36 2.28
Cl -0.14 3.21 -0.43
Ag 0.82 3.98 2.17
Cl -0.01 -6.56 -1.49
Ag -1.20 -6.18 1.38
Ag -1.50 -2.98 -3.62
Cl 0.92 -6.06 2.46
Cl 0.77 -2.75 -4.37
Ag 2.44 -2.44 0.48
Cl 2.22 -2.13 2.93
Cl 2.04 -0.02 -0.58
Ag 1.66 0.23 2.41
Cl 3.08 3.59 -2.40
Ag 2.70 2.70 -0.17
Cl 2.81 2.42 2.27
Ag 0.73 4.16 -2.96
Cl 1.94 6.10 1.12
Cl 0.42 6.90 -3.26
Ag 0.37 6.44 -0.74
Cl 3.11 -4.04 -1.30
Ag 1.78 -5.31 0.32
Ag 0.81 -4.52 -2.58
Cl 4.94 7.11 -2.07
Ag 3.59 5.57 -0.65
Ag 2.73 7.17 -2.86

**Tree cut from potassium bromide, K12Br12**

Root-mean-square spreads of the atoms along three axes (Å): as cut 3.3 × 2.9 × 2.4, relaxed 3.2 × 2.6 × 1.8

Energy released: 4.3 eV, ±2%